Calculated bond dissociation enthalpy by substituent (gas phase, 298.15 K, machine-learned potential, ±2 kJ/mol)

substituent,molecule,product,bond dissociation enthalpy (kJ/mol)
ethynyl,C#CCOC(=O)C(N)N(C)C,C#CCOC(=O)[C](N)N(C)C + [H],330.8
vinyl,C=CCOC(=O)C(N)N(C)C,C=CCOC(=O)[C](N)N(C)C + [H],333.5
acetoxy,CC(=O)OCOC(=O)C(N)N(C)C,CC(=O)OCOC(=O)[C](N)N(C)C + [H],325.5
hydroxymethyl,CN(C)C(N)C(=O)OCCO,CN(C)[C](N)C(=O)OCCO + [H],331.5
ethyl,CCCOC(=O)C(N)N(C)C,CCCOC(=O)[C](N)N(C)C + [H],334.1
trifluoromethyl,CN(C)C(N)C(=O)OCC(F)(F)F,CN(C)[C](N)C(=O)OCC(F)(F)F + [H],327.4
carboxy,CN(C)C(N)C(=O)OCC(=O)O,CN(C)[C](N)C(=O)OCC(=O)O + [H],333.0
acetyl,CC(=O)COC(=O)C(N)N(C)C,CC(=O)COC(=O)[C](N)N(C)C + [H],332.9

substituent,molecule,product,bond dissociation enthalpy (kJ/mol)
dimethylamino,CN(C)C(O)C(=O)OCC(C)(C)C,CN(C)[CH]O + CC(C)(C)CO[C]=O,366.5
amino,CC(C)(C)COC(=O)C(N)O,CC(C)(C)CO[C]=O + N[CH]O,369.7
chloro,CC(C)(C)COC(=O)C(O)Cl,CC(C)(C)CO[C]=O + O[CH]Cl,369.6
H,CC(C)(C)COC(=O)CO,CC(C)(C)CO[C]=O + [CH2]O,379.7
acetoxy,CC(=O)OC(O)C(=O)OCC(C)(C)C,CC(=O)O[CH]O + CC(C)(C)CO[C]=O,368.9
acetyl,CC(=O)C(O)C(=O)OCC(C)(C)C,CC(=O)[CH]O + CC(C)(C)CO[C]=O,300.8
hydroxymethyl,CC(C)(C)COC(=O)C(O)CO,CC(C)(C)CO[C]=O + O[CH]CO,379.8
aminomethyl,CC(C)(C)COC(=O)C(O)CN,CC(C)(C)CO[C]=O + NC[CH]O,371.4

substituent,molecule,product,bond dissociation enthalpy (kJ/mol)
fluoro,FC(Cl)Cc1ccccc1,FC(Cl)[CH]c1ccccc1 + [H],375.5
bromo,ClC(Br)Cc1ccccc1,ClC(Br)[CH]c1ccccc1 + [H],375.5
isopropyl,CC(C)C(Cl)Cc1ccccc1,CC(C)C(Cl)[CH]c1ccccc1 + [H],369.7
ethyl,CCC(Cl)Cc1ccccc1,CCC(Cl)[CH]c1ccccc1 + [H],370.4
chloromethyl,ClCC(Cl)Cc1ccccc1,ClCC(Cl)[CH]c1ccccc1 + [H],382.6
H,ClCCc1ccccc1,ClC[CH]c1ccccc1 + [H],369.9
2-thienyl,ClC(Cc1ccccc1)c1cccs1,ClC([CH]c1ccccc1)c1cccs1 + [H],374.8